Molecules in contact (calculated, gas phase, best geometry found, against the relaxed molecules far apart, machine-learned potential, ±0.4 kJ/mol)

pair,binding energy (kJ/mol)
O[C@@H](S)CF with ethane (CC),9
FC[C@@H]1CO1 with pyrrole (c1cc[nH]c1),26
BrN1CC1 with pyridine (c1ccncc1),18
F[C@@H]([SiH3])Cl with toluene (Cc1ccccc1),23
CSSCC=O with aniline (Nc1ccccc1),32
N#CCCCBr with hydrogen sulfide (S),16

18
O[C@@H](S)CF and CC, binding energy 9 kJ/mol
O 0.9756 -0.2074 1.0822
C 0.4371 -1.2790 0.3643
S 1.2864 -1.5902 -1.2176
C 0.5164 -2.5052 1.2394
F -0.2772 -2.3338 2.3576
H 0.8921 0.5879 0.5491
H -0.6043 -1.1010 0.0808
H 2.4959 -1.7683 -0.6716
H 1.5440 -2.6578 1.5702
H 0.1599 -3.3770 0.6959
C -0.2329 2.2429 -0.9773
C -1.6227 1.8089 -0.5311
H 0.3157 2.7160 -0.1617
H 0.3535 1.3997 -1.3462
H -0.2872 2.9662 -1.7889
H -2.1569 1.3129 -1.3400
H -2.2175 2.6651 -0.2179
H -1.5781 1.1203 0.3128

20
FC[C@@H]1CO1 and c1cc[nH]c1, binding energy 26 kJ/mol
F 0.0104 0.6803 -2.4910
C 0.7868 -0.4445 -2.1978
C -0.0921 -1.5397 -1.6821
C -0.2210 -1.7718 -0.2465
O 0.6352 -2.5929 -1.0565
H 1.5224 -0.1675 -1.4451
H 1.2873 -0.7374 -3.1186
H -0.8867 -1.8630 -2.3450
H -1.1028 -2.2755 0.1254
H 0.2893 -1.1153 0.4468
C 0.5695 1.0225 2.2802
C -0.8300 0.7851 2.3497
C -1.3592 1.1053 1.1219
N -0.3371 1.5353 0.3224
C 0.8425 1.4806 1.0127
H 1.2894 0.8851 3.0675
H -1.3843 0.4297 3.2003
H -2.3695 1.0663 0.7569
H -0.4189 1.7363 -0.6580
H 1.7687 1.7810 0.5566

19
BrN1CC1 and c1ccncc1, binding energy 18 kJ/mol
Br -0.9919 -1.1380 -0.6137
N -2.2539 -2.2949 -1.4440
C -3.5320 -2.3318 -0.7125
C -3.4183 -1.5602 -1.9683
H -3.5882 -1.7777 0.2131
H -4.0045 -3.3034 -0.7138
H -3.3980 -0.4824 -1.8958
H -3.8070 -1.9673 -2.8906
C 3.2155 1.9963 1.2438
C 2.1548 1.7901 2.1159
C 1.0758 1.0304 1.6810
N 1.0052 0.4862 0.4641
C 2.0313 0.6884 -0.3656
C 3.1536 1.4331 -0.0238
H 4.0714 2.5828 1.5457
H 2.1577 2.2059 3.1125
H 0.2304 0.8473 2.3314
H 1.9438 0.2313 -1.3431
H 3.9544 1.5638 -0.7364